**Electron affinities of radicals (computed, gas phase, 298.15 K, from a machine-learned potential, ±0.02 eV)**

radical	anion	electron affinity (eV)
[CH2]C(=O)NC1C=C(C(C)=O)C1	[CH2-]C(=O)NC1C=C(C(C)=O)C1	1.836
CC(=O)[N]C1C=C(C(C)=O)C1	CC(=O)[N-]C1C=C(C(C)=O)C1	3.032
[CH2]C(=O)C1=CC(NC(C)=O)C1	[CH2-]C(=O)C1=CC(NC(C)=O)C1	2.291
C1=NC=C(C2CC2)[N]1	c1ncc(C2CC2)[n-]1	2.413
[C]#CC1CCC(CO)CC1	[C-]#CC1CCC(CO)CC1	3.120
C#CC1CCC(C[O])CC1	C#CC1CCC(C[O-])CC1	2.031